**Enthalpies of isomers (computed, isolated molecules, 298.15 K)**

C13H22S2 (±1 kJ/mol):

isomer,relative enthalpy (kJ/mol)
C1CCC[C@@]23SCS[C@@H]2CCC[C@H]3CC1,0.0
C1CCC[C@@]23SCS[C@@H]2CCC[C@@H]3CC1,2.0
C1CCC[C@@]23SCS[C@H]2CCC[C@H]3CC1,12.8
C1CCC[C@@]23SCS[C@H]2CCC[C@@H]3CC1,35.5

C15H12S (±1.1 kJ/mol):

isomer,relative enthalpy (kJ/mol)
CC#C/C=C\c1cccc(-c2cccs2)c1,0.0
CC#C/C=C/c1cccc(-c2cccs2)c1,1.6

C11H11N3O2S (±3 kJ/mol):

isomer,relative enthalpy (kJ/mol)
O=S(=O)(Cc1ccccc1)Nc1ncccn1,0.0
Cc1ccccc1S(=O)(=O)Nc1ccncn1,9.1
Nc1c(CCO)c(S)c2nnccc2c1C=O,55.8
O=S(=O)(Nc1ncnc2ccccc12)C1CC1,66.7
N#Cc1cc(N)ccc1O/C=N/[C@@H]1COCS1,121.2
Cc1ccccc1S(=O)(=O)Nc1ccnnc1,128.2
C#Cc1cnc(CSc2cnc(N(C)C)o2)o1,265.9
CNc1sc(Nc2cc(O)co2)cc1C#CN,311.5

C15H20O2 (±1.1 kJ/mol):

isomer,relative enthalpy (kJ/mol)
O=C(O)[C@@H]1CCC[C@H](CCc2ccccc2)C1,0.0
O=C(O)[C@@H]1CCC[C@@H](CCc2ccccc2)C1,4.1

C8H10O3 (±0.9 kJ/mol):

isomer,relative enthalpy (kJ/mol)
C=C/C=C(\C(C)=O)C(=O)OC,0.0
C=C/C=C(/C(C)=O)C(=O)OC,1.3

C8H6FN3 (±2 kJ/mol):

isomer,relative enthalpy (kJ/mol)
Fc1ccc(-c2cnn[nH]2)cc1,0.0
[N-]=[N+]=N/C=C\c1ccc(F)cc1,122.2

C11H11F2NO2 (±1.1 kJ/mol):

isomer,relative enthalpy (kJ/mol)
COc1ccc(/C=N/C(=O)CC(F)F)cc1,0.0
COc1ccc(/C=N\C(=O)CC(F)F)cc1,11.7

C17H29N3O (±1.3 kJ/mol):

isomer,relative enthalpy (kJ/mol)
C(=N\[C@@]12OCCC[C@@H]1CN[C@@H]1CCC[C@H]12)/[C@H]1CCCNC1,0.0
C(=N/[C@@]12OCCC[C@@H]1CN[C@@H]1CCC[C@@H]12)/[C@@H]1CCCNC1,3.9
C(=N/[C@@]12OCCC[C@@H]1CN[C@H]1CCC[C@H]12)/[C@@H]1CCCNC1,5.2
C(=N/[C@@]12OCCC[C@H]1CN[C@H]1CCC[C@@H]12)/[C@H]1CCCNC1,19.0